Geometry, computed (isolated molecules, Å, at the energy minimum)

18
C4H8BNO4
C 1.897 -1.638 2.256
H -0.855 -1.069 -1.182
H 2.343 -1.618 3.243
H 0.699 0.912 -1.306
O -2.156 1.208 -2.945
C 0.435 -0.294 1.031
H 1.278 -2.522 2.128
N -0.702 1.702 0.092
C -0.259 1.440 -1.268
H -0.735 1.239 2.062
O 0.503 -1.078 0.109
O 1.087 -0.455 2.180
H 2.661 -1.618 1.484
H -0.154 2.406 -1.756
B -1.361 0.580 -2.040
H -2.778 0.597 -3.347
C -0.393 0.956 1.072
O -1.513 -0.748 -1.814

Structure: COC(=O)/C=N\CB(O)O

18
C6H8N2O2
C 0.878 -1.162 0.575
O -0.653 0.493 1.474
H 1.161 1.412 0.652
C 0.202 0.853 -1.807
H -2.900 -0.722 1.930
C -0.457 -0.587 0.977
C 1.878 0.913 0.004
N 1.902 -0.535 0.163
H -3.391 -1.821 0.608
H 2.880 1.275 0.222
H -2.917 -0.136 0.251
N -0.888 0.530 -2.020
C 1.573 1.230 -1.464
H 2.257 0.683 -2.112
H 1.701 2.295 -1.649
H 0.929 -2.246 0.610
O -1.408 -1.478 0.697
C -2.747 -0.998 0.890

Structure: COC(=O)/C=N\CCC#N

19
C5H10N2O2
C 1.597 -1.153 -0.587
C 1.044 -3.396 -0.774
H 0.502 2.575 0.068
H -2.389 0.428 0.839
N -2.557 1.385 1.124
H 1.958 0.980 -0.370
C -1.288 2.090 1.199
N -0.081 0.559 -0.251
O 0.609 -2.043 -0.592
C 1.140 0.256 -0.387
H -0.957 2.302 -0.911
H -0.738 1.717 2.064
H 0.140 -3.992 -0.775
O 2.766 -1.421 -0.724
H 1.576 -3.498 -1.716
H 1.701 -3.692 0.040
C -0.399 1.958 -0.036
H -3.143 1.798 0.410
H -1.482 3.147 1.378

Structure: COC(=O)/C=N/CCN

16
C4H8N2O2
C 0.181 0.318 -0.095
O -1.476 -1.364 -0.586
H -0.443 3.074 0.835
O 0.575 -1.476 -1.509
H -0.685 -2.464 -2.828
N -0.552 1.025 0.657
C -0.372 -0.921 -0.732
N -0.055 2.241 2.685
H 0.388 1.429 3.092
C 0.071 2.207 1.250
H 1.017 -3.000 -2.751
H -1.031 2.204 2.945
C 0.159 -2.672 -2.177
H 1.132 2.274 0.986
H 1.224 0.551 -0.322
H -0.131 -3.426 -1.449

Structure: COC(=O)/C=N/CN